Enthalpies of isomers, computed (isolated molecules, 298.15 K)

**C3H7BO4 (±0.8 kJ/mol)**

isomer: ΔH relative to the lowest isomer listed (kJ/mol)
CO[C@H]1O[C@@H]1B(O)O: 2.7
CO[C@H]1O[C@H]1B(O)O: 0.0

**C15H15NO4S (±4 kJ/mol)**

O=C(c1csc2ccccc12)[C@H](CO)[C@@H]1CC[C@H]1[N+](=O)[O-]: 262.2
O=C(OCO[C@H]1CCSc2ccccc2C1)c1ncco1: 25.1
CC(=O)c1ccccc1Oc1cccc(C)c1S(N)(=O)=O: 0.0

**C11H21N3O (±1 kJ/mol)**

NN[C@H]1O[C@H]2C[C@H]3CCCCC[C@H]3N[C@H]12: 52.4
NN[C@H]1O[C@H]2C[C@H]3CCCCC[C@@H]3N[C@H]12: 51.1
NN[C@H]1O[C@H]2C[C@H]3CCCCC[C@H]3N[C@@H]12: 1.8
NN[C@H]1O[C@H]2C[C@H]3CCCCC[C@@H]3N[C@@H]12: 0.0